Acidities (calculated, gas phase, 298.15 K):

O=CCNc1cccc(F)c1 (±2 kJ/mol):

{"ion_formed": "O=C[CH-]Nc1cccc(F)c1", "atom": "C", "deprotonation_enthalpy_kj_per_mol": 1459}
{"ion_formed": "O=CC[N-]c1cccc(F)c1", "atom": "N", "deprotonation_enthalpy_kj_per_mol": 1471}

Cc1cccc(S(=O)(=O)NCC(=O)O)c1 (±3 kJ/mol):

{"ion_formed": "Cc1cccc(S(=O)(=O)NCC(=O)[O-])c1", "atom": "O", "deprotonation_enthalpy_kj_per_mol": 1358}
{"ion_formed": "Cc1cccc(S(=O)(=O)[N-]CC(=O)O)c1", "atom": "N", "deprotonation_enthalpy_kj_per_mol": 1379}
{"ion_formed": "Cc1cccc(S(=O)(=O)N[CH-]C(=O)O)c1", "atom": "C", "deprotonation_enthalpy_kj_per_mol": 1459}

CN=CO (±1.6 kJ/mol):

{"ion_formed": "CN=C[O-]", "atom": "O", "deprotonation_enthalpy_kj_per_mol": 1464}

COCC=CC(=O)COC (±2 kJ/mol):

{"ion_formed": "CO[CH-]C(=O)C=CCOC", "atom": "C", "deprotonation_enthalpy_kj_per_mol": 1499}

CC(C)C1(S(C)(=O)=O)CSC(S(N)(=O)=O)CC1B(O)OC(N)=O (±3 kJ/mol):

{"ion_formed": "CC(C)C1(S(C)(=O)=O)CSC(S(N)(=O)=O)CC1B([O-])OC(N)=O", "atom": "O", "deprotonation_enthalpy_kj_per_mol": 1376}
{"ion_formed": "CC(C)C1(S(C)(=O)=O)CSC(S([NH-])(=O)=O)CC1B(O)OC(N)=O", "atom": "N", "deprotonation_enthalpy_kj_per_mol": 1397}
{"ion_formed": "CC(C)C1(S(C)(=O)=O)CSC(S(N)(=O)=O)CC1B(O)OC([NH-])=O", "atom": "N", "deprotonation_enthalpy_kj_per_mol": 1421}
{"ion_formed": "CC(C)C1(S(C)(=O)=O)CS[C-](S(N)(=O)=O)CC1B(O)OC(N)=O", "atom": "C", "deprotonation_enthalpy_kj_per_mol": 1474}

NC(CCO)C(=O)NCc1ccccc1 (±3 kJ/mol):

{"ion_formed": "NC(CCO)C(=O)[N-]Cc1ccccc1", "atom": "N", "deprotonation_enthalpy_kj_per_mol": 1448}
{"ion_formed": "NC(CC[O-])C(=O)NCc1ccccc1", "atom": "O", "deprotonation_enthalpy_kj_per_mol": 1516}
{"ion_formed": "[NH-]C(CCO)C(=O)NCc1ccccc1", "atom": "N", "deprotonation_enthalpy_kj_per_mol": 1523}
{"ion_formed": "N[C-](CCO)C(=O)NCc1ccccc1", "atom": "C", "deprotonation_enthalpy_kj_per_mol": 1525}

NCN1CCC(C(N)=O)CC1=O (±2 kJ/mol):

{"ion_formed": "[NH-]C(=O)C1CCN(CN)C(=O)C1", "atom": "N", "deprotonation_enthalpy_kj_per_mol": 1459}
{"ion_formed": "NCN1CCC(C(N)=O)[CH-]C1=O", "atom": "C", "deprotonation_enthalpy_kj_per_mol": 1504}
{"ion_formed": "NCN1CC[C-](C(N)=O)CC1=O", "atom": "C", "deprotonation_enthalpy_kj_per_mol": 1526}

Nc1ccc2cc(C(=O)OC(=O)NC3CCCC3)nc(N)c2c1 (±3 kJ/mol):

{"ion_formed": "[NH-]c1ccc2cc(C(=O)OC(=O)NC3CCCC3)nc(N)c2c1", "atom": "N", "deprotonation_enthalpy_kj_per_mol": 1435}
{"ion_formed": "[NH-]c1nc(C(=O)OC(=O)NC2CCCC2)cc2ccc(N)cc12", "atom": "N", "deprotonation_enthalpy_kj_per_mol": 1457}
{"ion_formed": "Nc1ccc2cc(C(=O)OC(=O)[N-]C3CCCC3)nc(N)c2c1", "atom": "N", "deprotonation_enthalpy_kj_per_mol": 1465}

COC1CC(OC)C(=O)O1 (±2 kJ/mol):

{"ion_formed": "CO[C-]1CC(OC)OC1=O", "atom": "C", "deprotonation_enthalpy_kj_per_mol": 1537}